**Reaction thermochemistry, computed (isolated molecules, 298.15 K, ±0.8 kcal/mol)**

reaction	heat of reaction (kcal/mol)	ΔG (kcal/mol)
C=CCNS(=O)(=O)CC(=O)O + 1,3-butadiene, C=CC=C -> O=C(O)CS(=O)(=O)NCC1CC=CCC1	-40.4	-25.6
C=CCNS(=O)(=O)CC(=O)O + water, O -> CC(O)CNS(=O)(=O)CC(=O)O	-15.3	-3.4
NC(=S)Cc1ccncc1 + chlorine, ClCl -> NC(=S)Cc1ccncc1Cl + hydrogen chloride, Cl	-29.7	-28.8
NC(=S)Cc1ccncc1 + methane, C -> CCc1ccncc1 + NC=S	7.2	4.8
N#Cc1ccc(C2CN=NN2)cc1 + chlorine, ClCl -> N#Cc1ccc(C2(Cl)CN=NN2)cc1 + hydrogen chloride, Cl	-31.1	-30.2
N#Cc1ccc(C2CN=NN2)cc1 + chlorine, ClCl -> N#Cc1ccc(C2CN=NN2)c(Cl)c1 + hydrogen chloride, Cl	-27.9	-27.2
COC(=O)CC=NCN(C)C + chlorine, ClCl -> CN(C)CN=CCC(=O)OCCl + hydrogen chloride, Cl	-28.1	-27.2
COC(=O)CC=NCN(C)C + chlorine, ClCl -> COC(=O)CC=NCN(C)CCl + hydrogen chloride, Cl	-33.1	-32.1
CC(=O)OC(O)C=CC(=O)Oc1ccccc1 + hydrogen bromide, Br -> CC(=O)OC(O)C(Br)CC(=O)Oc1ccccc1	-17.2	-5.9
CC(=O)OC(O)C=CC(=O)Oc1ccccc1 + methane, C -> CC(=O)OCO + CC=CC(=O)Oc1ccccc1	4.2	1.3
C=Cc1ccc2c(S(C)(=O)=O)c[nH]c2c1 + bromine, BrBr -> CS(=O)(=O)c1c[nH]c2cc(C(Br)CBr)ccc12	-26.5	-14.4
C=Cc1ccc2c(S(C)(=O)=O)c[nH]c2c1 + nitric acid, O[N+](=O)[O-] -> C=Cc1ccc2c(S(C)(=O)=O)c([N+](=O)[O-])[nH]c2c1 + water, O	-22.3	-20.3